Computed geometry and vibrations (isolated molecules, Å, at the energy minimum)

**CN(C)[SiH2]OCC1CC1, C6H15NOSi**

24
CN(C)[SiH2]OCC1CC1
H -1.710 1.581 -0.184
C -0.915 2.328 -0.074
H -1.230 3.233 -0.599
C 0.302 1.552 -2.013
H -0.821 2.564 0.985
Si 1.588 1.322 0.443
H -0.709 -0.842 -0.520
C -0.350 -1.497 0.262
H -0.441 0.780 -2.247
C -0.910 -2.891 0.286
H -1.619 -3.166 -0.480
O 1.301 -0.050 1.294
C 1.082 -1.302 0.661
H 0.039 2.446 -2.584
H 1.795 2.322 1.499
H -0.959 -2.004 2.325
H 1.737 -1.402 -0.213
H 2.759 1.113 -0.434
N 0.349 1.848 -0.598
H 1.274 1.205 -2.358
H -0.252 -3.688 0.600
C -1.338 -1.887 1.320
H 1.367 -2.077 1.374
H -2.338 -1.488 1.254

Harmonic vibrations (cm^-1): 28, 40, 70, 88, 131, 186, 219, 228, 255, 282, 335, 354, 378, 485, 666, 680, 774, 797, 812, 827, 855, 924, 934, 946, 960, 1030, 1036, 1052, 1076, 1098, 1122, 1130, 1137, 1179, 1201, 1208, 1227, 1234, 1317, 1344, 1377, 1440, 1453, 1476, 1479, 1488, 1496, 1513, 1516, 1522, 1537, 2237, 2284, 2977, 2984, 2995, 3033, 3042, 3066, 3106, 3115, 3144, 3149, 3164, 3230, 3243
Zero-point energy: 129.7 kcal/mol
Entropy at 298.15 K (vibrations below 60 cm^-1 counted as 60): 447.9 J/(mol K)
Rotational constants (GHz): 1.996, 0.850, 0.737

**CN(C)[SiH2]OCC1CCC1, C7H17NOSi**

27
CN(C)[SiH2]OCC1CCC1
C -0.306 -0.217 -1.036
O 0.750 0.407 -0.321
H -2.704 1.918 0.932
H 1.053 -4.107 -1.577
H 0.991 -1.968 0.617
H -0.276 -3.186 0.335
C -1.963 2.723 0.880
C -0.612 1.794 2.657
H -2.309 3.535 1.526
H 1.904 2.192 0.875
C 1.487 -3.231 -1.097
H -1.233 -0.163 -0.453
H -0.789 -2.118 -1.855
H -0.473 0.313 -1.981
H 0.374 2.839 -0.958
H -0.950 2.574 3.345
N -0.649 2.275 1.291
H -1.255 0.919 2.801
H 1.377 -2.130 -3.082
H 0.404 1.516 2.934
C 1.381 -1.985 -2.004
H -1.933 3.095 -0.143
Si 0.619 1.957 0.203
H 2.467 -3.490 -0.704
C 0.478 -2.561 -0.138
C 0.039 -1.658 -1.312
H 2.129 -1.241 -1.736

Harmonic vibrations (cm^-1): 4, 33, 52, 97, 98, 149, 176, 221, 224, 252, 284, 307, 343, 387, 532, 627, 671, 682, 762, 777, 815, 842, 902, 911, 936, 940, 947, 976, 977, 1037, 1057, 1099, 1124, 1130, 1150, 1162, 1179, 1206, 1233, 1253, 1256, 1261, 1274, 1275, 1326, 1345, 1386, 1414, 1453, 1479, 1482, 1489, 1490, 1497, 1508, 1518, 1519, 1538, 2238, 2283, 2983, 2985, 2988, 3024, 3036, 3045, 3052, 3063, 3067, 3071, 3107, 3114, 3116, 3127, 3137
Zero-point energy: 148.0 kcal/mol
Entropy at 298.15 K (vibrations below 60 cm^-1 counted as 60): 469.3 J/(mol K)
Rotational constants (GHz): 2.440, 0.500, 0.485

**CN(C)[SiH2]OCC=O, C4H11NO2Si**

19
CN(C)[SiH2]OCC=O
O 0.010 0.534 -1.992
N -0.876 -0.177 0.579
H -1.412 2.044 -0.522
H 0.068 -2.041 0.898
H 1.562 -1.243 -0.974
H 0.646 0.200 1.994
Si -1.209 0.627 -0.879
O 2.675 -0.027 0.191
C -0.924 -1.622 0.700
H -1.305 -2.069 -0.218
H 1.941 0.963 -2.471
C 1.898 -0.224 -0.710
H 1.359 1.817 -1.034
H -2.344 0.012 -1.578
C 1.317 0.870 -1.580
H -1.005 0.209 2.639
C -0.389 0.481 1.777
H -0.431 1.562 1.657
H -1.582 -1.917 1.521

Harmonic vibrations (cm^-1): 48, 62, 85, 139, 160, 191, 226, 246, 281, 299, 362, 415, 522, 667, 680, 740, 808, 820, 925, 951, 1037, 1065, 1100, 1104, 1133, 1149, 1182, 1229, 1274, 1347, 1357, 1407, 1456, 1481, 1488, 1492, 1499, 1520, 1541, 1783, 2253, 2291, 2937, 2995, 3000, 3023, 3048, 3056, 3079, 3107, 3115
Zero-point energy: 96.0 kcal/mol
Entropy at 298.15 K (vibrations below 60 cm^-1 counted as 60): 423.7 J/(mol K)
Rotational constants (GHz): 1.979, 1.507, 1.079